## Geometry of CC(=O)[C@@H]1C[N@@]1OC(F)(F)F, C5H6F3NO2, computed (isolated molecules, Å, at the energy minimum)

17
CC(=O)[C@@H]1C[N@@]1OC(F)(F)F C5H6F3NO2
H 1.622 0.136 1.900
C -0.462 -1.322 -2.199
N -0.304 -0.710 -0.019
H -0.617 -0.769 2.092
C -1.116 -0.508 1.171
O -1.197 -1.143 -1.071
H -1.433 1.144 -0.234
C 0.438 1.567 0.815
F -1.311 -1.672 -3.147
H 2.179 0.476 0.278
O 0.242 2.760 0.865
F 0.454 -2.270 -2.071
C 1.753 0.935 1.170
H 2.421 1.695 1.561
C -0.675 0.669 0.372
F 0.164 -0.207 -2.571
H -2.157 -0.780 1.088

Rotational constants (GHz): 2.186, 0.623, 0.599